**Reaction energies, calculated (gas phase, 298.15 K, machine-learned potential, ±2 kJ/mol)**

| reaction | reaction enthalpy (kJ/mol) |
| --- | --- |
| COC(N)n1cncn1 + ClCl (chlorine) = NC(OCCl)n1cncn1 + Cl (hydrogen chloride) | -129.8 |
| COC(N)n1cncn1 + O[N+](=O)[O-] (nitric acid) = COC(N)n1ncnc1[N+](=O)[O-] + O (water) | -85.4 |
| COC(N)n1cncn1 + O[N+](=O)[O-] (nitric acid) = COC(N)n1cnc([N+](=O)[O-])n1 + O (water) | -95.6 |
| COC(N)n1cncn1 + ClCl (chlorine) = COC(N)n1ncnc1Cl + Cl (hydrogen chloride) | -110.2 |
| CC(C)OCC1CCC1 + [H][H] (hydrogen) = CCCCCOC(C)C | -142.4 |
| CC(C)OCC1CCC1 + ClCl (chlorine) = CC(CCl)OCC1CCC1 + Cl (hydrogen chloride) | -117.1 |
| CC(C)OCC1CCC1 + [H][H] (hydrogen) = CCC(C)COC(C)C | -147.6 |
| CC(C)OCC1CCC1 + ClCl (chlorine) = CC(C)OC(Cl)C1CCC1 + Cl (hydrogen chloride) | -151.2 |
| FC(F)(F)C1CO1 (trifluoromethyloxirane) + ClCl (chlorine) = FC(F)(F)C1(Cl)CO1 + Cl (hydrogen chloride) | -113.2 |
| FC(F)(F)C1CO1 (trifluoromethyloxirane) + C (methane) = CC1CO1 (methyloxirane) + FC(F)F (fluoroform) | 15.5 |
| FC(F)(F)C1CO1 (trifluoromethyloxirane) + ClCl (chlorine) = FC(F)(F)C1OC1Cl + Cl (hydrogen chloride) | -119.5 |
| FC(F)(F)C1CO1 (trifluoromethyloxirane) + O (water) = OCC(O)C(F)(F)F | -101.6 |
| CCC(=O)C1CC1 + O (water) = CCC(O)(O)C1CC1 | -10.2 |
| CCC(=O)C1CC1 + CO (methanol) = CCC(O)(OC)C1CC1 | -25.0 |
| CCC(=O)C1CC1 + [H][H] (hydrogen) = CCC(O)C1CC1 | -47.0 |
| CCC(=O)C1CC1 + NO (hydroxylamine) = CCC(=NO)C1CC1 + O (water) | -28.7 |